**Geometry (computed, gas phase, Å, at the energy minimum)**

13
C4H4N2O2S
C -0.426 -1.036 1.246
H -1.475 0.703 1.502
H -1.762 -0.540 2.695
H -0.160 2.824 -1.651
N -1.292 -0.210 1.874
C 0.199 -0.449 0.030
C 1.102 -1.113 -0.733
S 1.600 -0.122 -2.045
C 0.544 1.113 -1.455
H 1.478 -2.109 -0.577
O -0.160 -2.163 1.622
O 0.474 2.270 -2.122
N -0.122 0.832 -0.385
SMILES: NC(=O)c1csc(O)n1

56
C19H33N3O
H 0.441 2.134 1.664
H -1.259 -1.380 3.559
C 0.917 3.414 -1.515
C 1.052 -2.883 1.924
C 0.347 2.223 -2.277
H 2.004 3.285 -1.507
C 0.615 4.715 -2.257
C 0.452 0.870 -1.566
C 0.323 -0.351 0.600
C -1.228 -3.570 1.079
N -0.449 -4.531 0.335
H 1.476 0.491 -1.621
H -3.168 -2.542 2.633
H -1.038 1.140 -0.050
H -0.455 4.933 -2.199
C 0.439 3.432 -0.068
C -1.091 -2.404 3.230
H -1.077 -0.675 -1.715
H -2.512 0.793 -2.918
H 1.542 -2.708 0.962
H 2.210 -4.635 2.427
H -1.275 0.970 -4.167
H 3.239 6.416 -1.511
C 1.365 5.919 -1.727
C -0.609 -1.143 1.134
H 0.145 -6.127 1.545
C 1.167 -4.362 2.265
H 0.897 2.144 -3.232
H 1.371 -0.635 0.650
H -0.639 3.614 -0.043
O 2.759 5.657 -1.843
H -0.025 -4.059 -0.453
H -0.002 -0.619 -3.101
H 0.923 4.247 0.473
H -1.892 -3.077 0.355
N -1.970 -4.240 2.135
C 0.576 -5.217 1.132
H 1.362 -5.517 0.438
C -0.414 -2.457 1.835
H -0.463 -2.897 3.972
C -0.527 -0.003 -2.373
C -1.456 1.002 -3.086
C -2.386 -3.190 3.054
C 0.039 0.949 -0.086
N -1.095 2.305 -2.513
H -1.326 3.055 -3.150
H 1.098 6.107 -0.683
H 0.633 -4.570 3.191
H -2.742 -4.773 1.756
H 1.828 1.931 0.605
H 1.093 6.804 -2.308
C 0.746 2.107 0.616
H -2.760 -3.612 3.985
H 0.871 4.596 -3.314
H -1.646 -0.815 1.069
H 1.571 -2.264 2.659
SMILES: OCC[C@H]1CC[C@H](/C=C/[C@]23CCCN[C@H]2NCC3)[C@H]2CCN[C@@H]12

56
C19H33N3O
H -1.912 -3.360 3.743
H -1.195 -1.666 5.132
H -3.404 0.164 0.636
C -3.174 0.411 1.676
C 1.999 0.610 -3.274
H 3.809 -0.432 -3.809
H -0.735 0.575 3.476
C -0.044 -0.457 -2.258
H 0.816 -0.937 -4.182
C -0.948 -0.664 1.181
H 2.792 2.139 -2.009
H 3.184 -0.640 -1.269
H 4.529 1.869 -3.355
C -0.759 0.063 0.078
H 0.128 -1.578 3.978
H -4.333 0.720 3.485
H 3.086 2.591 -5.656
C -2.639 -1.962 2.451
O 3.413 2.767 -4.772
H 1.757 -1.491 -2.815
C 4.107 1.607 -4.323
C 1.149 -0.655 -3.181
H -5.239 0.929 1.998
H -2.803 -2.508 1.517
H 1.373 1.392 -3.715
H 4.205 1.581 0.252
H 4.939 1.377 -4.994
H -0.677 0.348 -2.647
C 2.399 1.123 -1.895
H -0.660 -1.357 -2.222
C 0.411 -0.094 -0.844
H -1.473 0.834 -0.202
H 3.738 -0.018 0.807
H -5.125 -1.523 1.577
H 1.028 -0.918 -0.464
C -2.086 -0.546 2.162
C 1.263 1.186 -0.858
N -1.574 -2.565 3.221
N 3.458 0.336 -1.253
C 3.455 0.798 0.145
H -5.841 -1.220 3.153
H 2.845 0.099 -5.179
H 2.107 2.417 0.728
C -0.957 -1.530 4.075
C -4.920 -1.131 2.577
H -3.731 -1.658 4.132
H 0.603 2.036 -1.059
C -1.502 -0.194 3.546
C 3.204 0.396 -4.187
C -4.469 0.320 2.477
C 2.042 1.365 0.453
H -0.212 -1.425 1.429
H -2.290 0.184 4.198
H 1.555 0.843 1.275
N -3.905 -1.984 3.187
H -2.789 1.433 1.677
SMILES: OCC[C@H]1CC[C@H](/C=C/[C@@]23CCCN[C@@H]2NCC3)[C@H]2CCN[C@@H]12